# Geometry and vibrations, computed (gas phase, Å, at the energy minimum)

## CC(C)(C[Si@@](C)(CCO)c1c([C@H](O)Br)[nH]c(Cl)c1Cl)S(N)(=O)=O, C12H21BrCl2N2O4SSi

Harmonic vibrations (cm^-1): 17, 34, 42, 51, 61, 76, 89, 95, 105, 112, 131, 143, 158, 164, 171, 182, 192, 211, 218, 221, 225, 235, 251, 267, 274, 279, 285, 294, 301, 319, 325, 334, 349, 361, 380, 399, 419, 471, 495, 515, 517, 528, 542, 551, 591, 607, 621, 639, 653, 658, 665, 690, 696, 712, 722, 796, 818, 824, 840, 870, 911, 954, 966, 991, 996, 1031, 1035, 1084, 1090, 1092, 1117, 1152, 1156, 1163, 1182, 1215, 1220, 1236, 1247, 1264, 1279, 1287, 1295, 1300, 1319, 1326, 1376, 1396, 1402, 1422, 1440, 1444, 1448, 1453, 1466, 1473, 1480, 1490, 1497, 1502, 1504, 1521, 1533, 1574, 1589, 3009, 3010, 3022, 3027, 3043, 3048, 3051, 3059, 3090, 3117, 3122, 3126, 3128, 3139, 3149, 3163, 3530, 3611, 3645, 3655, 3850
Zero-point energy: 9.194 eV
Entropy at 298.15 K (vibrations below 60 cm^-1 counted as 60): 747.9 J/(mol K)
Rotational constants (GHz): 0.176, 0.134, 0.110

44
C12H21BrCl2N2O4SSi
H 1.488 2.616 -3.460
Cl -1.683 -2.790 0.520
H 2.114 -2.150 3.341
C -0.894 0.044 -1.558
H -1.625 -0.770 -1.592
H 1.600 0.982 3.486
C 0.087 -0.723 1.296
S 1.651 0.709 -2.362
H -3.880 0.401 2.578
C -0.165 -0.558 -3.882
O 2.120 0.747 -1.003
H 0.727 2.555 0.167
Cl 0.369 -4.403 2.724
H -0.510 0.402 -4.263
H -0.994 -1.264 -3.929
C 1.168 -0.679 2.170
O 2.571 0.413 -3.414
H -3.100 1.447 0.513
H 0.644 -0.922 -4.511
H -0.984 2.933 -0.166
N 1.340 -1.909 2.743
O 2.238 1.410 1.655
C 0.843 -1.782 -1.944
Br 3.753 -0.222 3.368
H -3.159 -0.295 0.296
C -2.631 0.506 0.817
H 2.365 0.990 0.790
H -2.176 1.200 3.926
N 0.965 2.156 -2.728
C 2.002 0.483 2.610
C -0.374 -2.080 1.373
H -2.477 -0.679 2.605
H -0.436 2.651 1.481
H 1.668 -2.099 -2.581
H 1.190 -1.726 -0.915
C -2.824 0.314 2.309
H 0.052 -2.528 -2.003
C -0.299 2.339 0.447
C 0.412 -2.773 2.255
H 0.823 2.737 -1.914
H -1.373 0.886 -2.072
Si -0.822 0.557 0.271
C 0.278 -0.444 -2.424
O -2.065 1.320 2.982

## CC(C)(Cc1c(F)noc1[N+](=O)[O-])CS(N)(=O)=O, C8H12FN3O5S

Harmonic vibrations (cm^-1): 29, 55, 59, 87, 95, 106, 140, 164, 172, 198, 215, 252, 274, 288, 301, 323, 324, 339, 374, 387, 396, 414, 440, 452, 494, 509, 573, 596, 605, 625, 684, 719, 758, 768, 797, 811, 841, 867, 895, 906, 953, 962, 992, 1012, 1038, 1058, 1091, 1174, 1180, 1191, 1211, 1243, 1286, 1297, 1324, 1337, 1375, 1392, 1403, 1409, 1432, 1450, 1478, 1482, 1495, 1498, 1512, 1523, 1559, 1591, 1607, 1698, 3029, 3040, 3048, 3068, 3107, 3114, 3116, 3119, 3129, 3134, 3534, 3649
Zero-point energy: 6.055 eV
Entropy at 298.15 K (vibrations below 60 cm^-1 counted as 60): 559.4 J/(mol K)
Rotational constants (GHz): 0.491, 0.377, 0.284

30
C8H12FN3O5S
H -2.071 -1.211 0.825
H -2.429 0.818 3.379
F 3.337 -0.465 -1.273
O 2.315 2.662 -0.493
H -0.348 -2.854 -1.796
N 3.312 1.713 -0.662
C -1.327 -0.492 0.480
C -0.268 -1.202 -0.394
H 1.457 -1.061 0.940
O 0.158 4.058 -0.232
N -2.164 1.065 2.437
C -1.019 -2.324 -1.120
H 0.483 -2.506 1.164
H -1.841 0.284 -0.085
C 2.671 0.638 -1.018
N -0.011 2.920 -0.620
H -2.094 2.063 2.293
H 1.537 -2.365 -0.250
O 0.218 1.249 1.700
C 1.147 2.082 -0.768
C 0.280 -0.276 -1.508
H -0.555 0.193 -2.024
O -1.088 2.403 -0.902
H -1.416 -3.041 -0.403
C 1.261 0.775 -1.112
C 0.871 -1.816 0.417
O -0.562 -0.739 2.967
H -1.851 -1.927 -1.705
H 0.788 -0.922 -2.227
S -0.793 0.278 1.992

## CC(C)(Cc1nc(Cl)cc2cnncc12)CC(F)(F)F, C13H13ClF3N3

Harmonic vibrations (cm^-1): 17, 34, 41, 82, 95, 117, 158, 172, 186, 212, 227, 239, 254, 282, 287, 316, 324, 356, 369, 397, 414, 433, 469, 487, 516, 532, 545, 561, 578, 622, 676, 683, 698, 798, 806, 813, 851, 867, 889, 894, 913, 930, 939, 955, 958, 964, 977, 1004, 1042, 1066, 1104, 1138, 1156, 1183, 1198, 1229, 1278, 1288, 1292, 1321, 1324, 1332, 1343, 1363, 1398, 1404, 1410, 1424, 1427, 1442, 1470, 1476, 1480, 1498, 1501, 1512, 1528, 1581, 1628, 1646, 3019, 3033, 3037, 3064, 3069, 3101, 3108, 3135, 3136, 3143, 3172, 3189, 3218
Zero-point energy: 6.748 eV
Entropy at 298.15 K (vibrations below 60 cm^-1 counted as 60): 564.9 J/(mol K)
Rotational constants (GHz): 0.398, 0.230, 0.187

33
C13H13ClF3N3
H -3.563 0.084 -0.408
C -0.604 2.266 1.700
H 4.178 -1.679 -0.061
C 0.988 0.064 -2.828
F -0.199 2.827 2.846
C 3.169 -1.318 -0.192
C 3.486 -0.806 -2.617
H -1.105 -1.806 1.588
H -0.013 0.436 -2.999
H -2.986 1.715 -0.061
N 1.006 -0.860 0.764
H 4.514 -1.145 -2.599
H -0.829 1.097 -0.911
N 1.765 0.074 -3.883
H -1.927 1.009 2.717
C 1.385 -0.391 -1.543
C -1.154 0.889 1.957
C 2.275 -1.294 0.845
C 0.550 -0.411 -0.387
Cl 2.762 -1.853 2.406
C -3.095 0.714 0.349
N 3.051 -0.373 -3.771
C -0.866 0.091 -0.485
C -2.019 -1.316 1.264
H -0.337 0.321 2.397
H -2.474 -1.908 0.468
F -1.497 3.105 1.152
C 2.701 -0.849 -1.432
F 0.461 2.255 0.880
H -3.771 0.768 1.203
C -1.751 0.109 0.771
H -1.383 -0.522 -1.231
H -2.717 -1.295 2.102

## CC(C)(Cc1nc(S)cnc1[C@@](/C=N\O)(CO)NO)CC(F)F, C13H20F2N4O3S

Harmonic vibrations (cm^-1): 25, 35, 47, 56, 68, 80, 92, 108, 132, 146, 158, 176, 189, 210, 223, 232, 234, 241, 252, 268, 269, 288, 301, 322, 326, 340, 366, 390, 403, 413, 426, 448, 461, 482, 512, 513, 548, 573, 580, 597, 602, 633, 663, 733, 744, 783, 786, 824, 876, 877, 897, 903, 908, 928, 947, 950, 962, 968, 971, 984, 1013, 1034, 1070, 1074, 1078, 1097, 1120, 1139, 1152, 1168, 1192, 1197, 1216, 1228, 1245, 1251, 1290, 1316, 1320, 1349, 1350, 1377, 1386, 1395, 1407, 1409, 1416, 1429, 1433, 1449, 1460, 1469, 1476, 1479, 1492, 1504, 1504, 1508, 1512, 1522, 1573, 1588, 1698, 2712, 3027, 3035, 3040, 3042, 3044, 3093, 3097, 3110, 3111, 3131, 3140, 3140, 3147, 3174, 3183, 3500, 3640, 3723, 3838
Zero-point energy: 9.285 eV
Entropy at 298.15 K (vibrations below 60 cm^-1 counted as 60): 672.7 J/(mol K)
Rotational constants (GHz): 0.272, 0.202, 0.138

43
C13H20F2N4O3S
H -1.204 -1.513 -2.217
O 1.674 -1.410 -3.371
C -0.790 0.091 2.135
C -2.928 -1.047 1.260
O -2.283 -0.064 -3.343
C 3.435 0.710 -0.540
H 5.368 1.577 1.090
C 0.805 -0.290 -3.383
H -0.532 0.256 4.272
H -0.399 -1.878 2.928
H -0.298 -1.811 1.166
F -4.257 -0.766 1.107
C 1.204 0.387 -0.973
O 0.293 -2.227 -1.146
N 2.479 0.316 -1.371
C -0.516 0.928 0.855
H 2.436 -1.115 -2.855
C 3.113 1.215 0.718
N -1.899 1.191 -2.851
H 0.826 -2.375 -1.943
H 0.995 -1.130 2.150
N -0.600 -1.165 -1.480
H -2.586 -0.420 3.240
H -1.205 0.608 0.080
H 0.008 -0.516 -4.087
N 1.854 1.284 1.131
H 1.329 0.605 -3.724
C -0.085 -1.265 2.083
H -2.792 0.893 2.085
H -0.481 2.132 -1.865
C -0.331 0.850 3.379
C -0.787 1.159 -2.228
H -0.736 1.975 1.083
H -3.135 0.123 -3.744
C -2.315 -0.077 2.240
S 4.304 1.810 1.866
H -2.470 -1.052 0.272
C 0.156 -0.015 -2.008
H 0.734 1.064 3.334
C 0.884 0.854 0.315
H 4.458 0.631 -0.882
F -2.860 -2.319 1.746
H -0.866 1.798 3.475